# Reaction enthalpies from bond strengths, computed (gas phase, 298.15 K, bond dissociation enthalpies in kJ/mol, ±3 kJ/mol)

CC(=O)Nc1ccc2c(N(C)C)c[nH]c2c1 + N (ammonia) -> CN(C)c1c[nH]c2cc(NN)ccc12 + CC=O (acetaldehyde)
Broken: N-C in CC(=O)Nc1ccc2c(N(C)C)c[nH]c2c1 338.7, N-H in N (ammonia) 448.6
Formed: N-N in CN(C)c1c[nH]c2cc(NN)ccc12 213.5, C-H in CC=O (acetaldehyde) 372.9
ΔH = 787.3 - 586.4 = 200.9 kJ/mol